Acidities of O=CCC=Cc1ccc(C(F)(F)F)cc1, calculated (gas phase, 298.15 K, from a machine-learned potential, ±0.6 kcal/mol):

ion formed	atom	deprotonation enthalpy (kcal/mol)
O=C[CH-]C=Cc1ccc(C(F)(F)F)cc1	C	333.7